Calculated positions (Å), relaxed molecules. Atoms in the order of the SMILES, hydrogens last

{"atoms": ["C", "C", "C", "C", "C", "C", "C", "C", "Br", "C", "C", "H", "H", "H", "H", "H", "H", "H", "H", "H", "H", "H", "H", "H", "H", "H", "H", "H", "H", "H"],
 "positions": [[-1.997, 0.79, -0.982], [-1.013, 1.169, 0.125], [-0.455, 2.563, -0.169], [-1.773, 1.246, 1.452], [0.153, 0.154, 0.25], [1.034, 0.069, -0.999], [2.232, -0.858, -0.788], [1.756, -2.237, -0.389], [3.295, -3.413, -0.095], [0.898, -2.19, 0.858], [-0.295, -1.258, 0.636], [-2.455, -0.183, -0.8], [-2.798, 1.528, -1.031], [-1.514, 0.763, -1.959], [-1.256, 3.301, -0.131], [0.0, 2.622, -1.157], [0.297, 2.845, 0.571], [-1.093, 1.456, 2.28], [-2.512, 2.047, 1.411], [-2.305, 0.322, 1.674], [0.786, 0.527, 1.067], [1.404, 1.054, -1.282], [0.44, -0.302, -1.84], [2.87, -0.463, 0.007], [2.838, -0.914, -1.692], [1.218, -2.71, -1.208], [1.506, -1.822, 1.688], [0.56, -3.192, 1.12], [-0.894, -1.241, 1.544], [-0.927, -1.671, -0.156]]}

Bonds of each atom but hydrogen, with their lengths:
C1: C2 1.529, H12 1.091, H13 1.090, H14 1.090
C2: C1 1.529, C3 1.530, C4 1.531, C5 1.551
C3: C2 1.530, H15 1.090, H16 1.089, H17 1.092
C4: C2 1.531, H18 1.092, H19 1.091, H20 1.089
C5: C2 1.551, C6 1.531, C11 1.531, H21 1.099
C6: C5 1.531, C7 1.529, H22 1.090, H23 1.094
C7: C6 1.529, C8 1.512, H24 1.093, H25 1.090
C8: C7 1.512, Br9 1.959, C10 1.514, H26 1.088
Br9: C8 1.959
C10: C8 1.514, C11 1.530, H27 1.093, H28 1.089
C11: C5 1.531, C10 1.530, H29 1.088, H30 1.094

SMILES: CC(C)(C)[C@@H]1CC[C@@H](Br)CC1

---

{"atoms": ["C", "C", "C", "C", "C", "C", "C", "C", "C", "S", "C", "C", "H", "H", "H", "H", "H", "H", "H", "H", "H", "H", "H", "H", "H", "H"],
 "positions": [[-0.983, -0.374, -2.859], [-0.238, -1.024, -1.963], [1.237, -1.231, -2.14], [-0.837, -1.586, -0.702], [-0.285, -0.941, 0.55], [0.204, -1.71, 1.599], [0.691, -1.093, 2.75], [0.699, 0.287, 2.859], [0.215, 1.071, 1.805], [0.28, 2.814, 2.034], [-0.425, 3.438, 0.506], [-0.273, 0.452, 0.659], [-0.549, 0.03, -3.764], [-2.046, -0.237, -2.71], [1.79, -0.776, -1.316], [1.588, -0.799, -3.076], [1.477, -2.295, -2.136], [-1.921, -1.458, -0.73], [-0.64, -2.659, -0.653], [0.205, -2.788, 1.518], [1.069, -1.694, 3.566], [1.078, 0.765, 3.752], [-0.409, 4.522, 0.596], [0.171, 3.144, -0.355], [-1.454, 3.108, 0.381], [-0.644, 1.035, -0.173]]}

Bonds of each atom but hydrogen, with their lengths:
C1: C2 1.334, H13 1.082, H14 1.082
C2: C1 1.334, C3 1.500, C4 1.505
C3: C2 1.500, H15 1.092, H16 1.089, H17 1.091
C4: C2 1.505, C5 1.513, H18 1.092, H19 1.092
C5: C4 1.513, C6 1.390, C12 1.397
C6: C5 1.390, C7 1.394, H20 1.081
C7: C6 1.394, C8 1.384, H21 1.082
C8: C7 1.384, C9 1.400, H22 1.081
C9: C8 1.400, S10 1.759, C12 1.391
S10: C9 1.759, C11 1.795
C11: S10 1.795, H23 1.088, H24 1.088, H25 1.088
C12: C5 1.397, C9 1.391, H26 1.082

Double bond: C1=C2
Aromatic bonds: C5:C6, C5:C12, C6:C7, C7:C8, C8:C9, C9:C12

SMILES: C=C(C)Cc1cccc(SC)c1

---

{"atoms": ["C", "C", "C", "Si", "C", "C", "O", "H", "H", "H", "H", "H", "H", "H", "H", "H", "H", "H", "H"],
 "positions": [[-0.729, -2.258, -1.898], [-0.519, -1.637, -0.737], [-1.427, -0.612, -0.137], [-0.75, 1.124, -0.376], [1.082, 1.276, 0.009], [1.423, 1.16, 1.481], [0.913, -0.088, 1.946], [-1.619, -2.072, -2.485], [-0.016, -2.97, -2.288], [0.385, -1.848, -0.178], [-1.537, -0.782, 0.934], [-2.418, -0.659, -0.596], [-1.493, 2.078, 0.481], [-0.95, 1.514, -1.79], [1.632, 0.518, -0.555], [1.422, 2.248, -0.357], [2.504, 1.204, 1.634], [0.967, 1.984, 2.038], [1.132, -0.18, 2.874]]}

Bonds of each atom but hydrogen, with their lengths:
C1: C2 1.333, H8 1.082, H9 1.080
C2: C1 1.333, C3 1.495, H10 1.084
C3: C2 1.495, Si4 1.879, H11 1.090, H12 1.093
Si4: C3 1.879, C5 1.878, H13 1.482, H14 1.480
C5: Si4 1.878, C6 1.515, H15 1.093, H16 1.093
C6: C5 1.515, O7 1.426, H17 1.093, H18 1.094
O7: C6 1.426, H19 0.958

Double bond: C1=C2

SMILES: C=CC[SiH2]CCO

---

{"atoms": ["C", "S", "O", "C", "C", "C", "C", "C", "C", "O", "H", "H", "H", "H", "H", "H", "H", "H", "H", "H"],
 "positions": [[-0.113, 1.836, -2.829], [-1.394, 1.61, -1.588], [-0.801, 2.008, -0.294], [-1.391, -0.183, -1.656], [-1.077, -0.842, -0.576], [-0.747, -1.389, 0.564], [0.661, -1.748, 0.94], [1.17, -0.928, 2.101], [0.733, 0.444, 2.341], [0.229, -0.648, 3.135], [-0.434, 1.391, -3.769], [0.028, 2.907, -2.947], [0.797, 1.366, -2.462], [-1.718, -0.633, -2.585], [-1.521, -1.57, 1.3], [0.7, -2.803, 1.219], [1.327, -1.609, 0.088], [2.148, -1.222, 2.468], [1.392, 1.114, 2.878], [0.016, 0.901, 1.672]]}

Bonds of each atom but hydrogen, with their lengths:
C1: S2 1.798, H11 1.088, H12 1.087, H13 1.088
S2: C1 1.798, O3 1.478, C4 1.794
O3: S2 1.478
C4: S2 1.794, C5 1.304, H14 1.083
C5: C4 1.304, C6 1.307
C6: C5 1.307, C7 1.501, H15 1.083
C7: C6 1.501, C8 1.510, H16 1.092, H17 1.090
C8: C7 1.510, C9 1.460, O10 1.426, H18 1.085
C9: C8 1.460, O10 1.441, H19 1.082, H20 1.082
O10: C8 1.426, C9 1.441

Double bonds: S2=O3, C4=C5, C5=C6

SMILES: C[S@](=O)C=C=CC[C@H]1CO1